## Computed bond dissociation enthalpies of CC(C)c1ccc2ccc(N)nc2c1 (gas phase, 298.15 K, from a machine-learned potential, ±0.6 kcal/mol)

{"bond": "C-H", "radicals_formed": "CC(C)c1[c]c2nc(N)ccc2cc1 + [H] (hydrogen atom)", "bond_dissociation_enthalpy_kcal_per_mol": 114.4}
{"bond": "C-H", "radicals_formed": "CC(C)c1ccc2c[c]c(N)nc2c1 + [H] (hydrogen atom)", "bond_dissociation_enthalpy_kcal_per_mol": 112.7}
{"bond": "C-H", "radicals_formed": "CC(C)c1ccc2[c]cc(N)nc2c1 + [H] (hydrogen atom)", "bond_dissociation_enthalpy_kcal_per_mol": 112.5}
{"bond": "C-H", "radicals_formed": "CC(C)c1[c]cc2ccc(N)nc2c1 + [H] (hydrogen atom)", "bond_dissociation_enthalpy_kcal_per_mol": 112.4}
{"bond": "C-H", "radicals_formed": "CC(C)c1c[c]c2ccc(N)nc2c1 + [H] (hydrogen atom)", "bond_dissociation_enthalpy_kcal_per_mol": 112.4}
{"bond": "C-N", "radicals_formed": "CC(C)c1ccc2cc[c]nc2c1 + [NH2] (amino radical)", "bond_dissociation_enthalpy_kcal_per_mol": 104.8}
{"bond": "C-H", "radicals_formed": "[CH2]C(C)c1ccc2ccc(N)nc2c1 + [H] (hydrogen atom)", "bond_dissociation_enthalpy_kcal_per_mol": 101.6}
{"bond": "C-C", "radicals_formed": "C[CH]C (isopropyl radical) + Nc1ccc2cc[c]cc2n1", "bond_dissociation_enthalpy_kcal_per_mol": 100.9}
{"bond": "N-H", "radicals_formed": "CC(C)c1ccc2ccc([NH])nc2c1 + [H] (hydrogen atom)", "bond_dissociation_enthalpy_kcal_per_mol": 95.3}
{"bond": "C-H", "radicals_formed": "C[C](C)c1ccc2ccc(N)nc2c1 + [H] (hydrogen atom)", "bond_dissociation_enthalpy_kcal_per_mol": 86.4}
{"bond": "C-C", "radicals_formed": "[CH3] (methyl radical) + C[CH]c1ccc2ccc(N)nc2c1", "bond_dissociation_enthalpy_kcal_per_mol": 75.8}